## Conformers (calculated, isolated molecules, atoms numbered as in the SMILES, hydrogens last, ±0.1 kcal/mol)

### CC(=O)N[C@H]1NC(=O)[C@H]1P(C)C

| conformer | shape | energy above the lowest (kcal/mol) |
| --- | --- | --- |
| 1 | C1-C2-N4-C5 179°; C2-N4-C5-N6 65°; C7-C9-P10-C11 -79° | 0.00 |
| 2 | C1-C2-N4-C5 175°; C2-N4-C5-N6 68°; C7-C9-P10-C11 -79° | 0.04 |
| 3 | C1-C2-N4-C5 -174°; C2-N4-C5-N6 92°; C7-C9-P10-C11 -170° | 0.48 |
| 4 | C1-C2-N4-C5 172°; C2-N4-C5-N6 159°; C7-C9-P10-C11 -175° | 0.73 |
| 5 | C1-C2-N4-C5 170°; C2-N4-C5-N6 161°; C7-C9-P10-C11 -75° | 1.94 |

### CC(=O)N[C@H]1NC(=O)[C@@H]1P(C)C

| conformer | shape | energy above the lowest (kcal/mol) |
| --- | --- | --- |
| 1 | C1-C2-N4-C5 -177°; C2-N4-C5-N6 74°; C7-C9-P10-C11 -34° | 0.00 |
| 2 | C1-C2-N4-C5 178°; C2-N4-C5-N6 165°; C7-C9-P10-C11 178° | 0.43 |
| 3 | C1-C2-N4-C5 -175°; C2-N4-C5-N6 73°; C7-C9-P10-C11 77° | 0.94 |
| 4 | C1-C2-N4-C5 180°; C2-N4-C5-N6 143°; C7-C9-P10-C11 -154° | 1.21 |
| 5 | C1-C2-N4-C5 176°; C2-N4-C5-N6 -58°; C7-C9-P10-C11 -33° | 2.69 |

### CC(=O)N[C@H]1NC(=O)[C@H]1c1ccccc1

| conformer | shape | energy above the lowest (kcal/mol) |
| --- | --- | --- |
| 1 | C1-C2-N4-C5 -177°; C2-N4-C5-N6 68°; C7-C9-C10-C11 -174° | 0.00 |
| 2 | C1-C2-N4-C5 -173°; C2-N4-C5-N6 67°; C7-C9-C10-C11 -168° | 0.06 |
| 3 | C1-C2-N4-C5 171°; C2-N4-C5-N6 167°; C7-C9-C10-C11 -3° | 0.33 |
| 4 | C1-C2-N4-C5 175°; C2-N4-C5-N6 137°; C7-C9-C10-C11 -4° | 0.69 |